**Geometry and vibrations (computed, isolated molecules, Å, at the energy minimum)**

C#C[C@H]1C[C@H](F)[C@H]1S(=O)(=O)[C@@H]1C[C@@H](O)C[C@@H](N(C)C)[C@@H]1[N+](=O)[O-], C14H21FN2O5S

44
C#C[C@H]1C[C@H](F)[C@H]1S(=O)(=O)[C@@H]1C[C@@H](O)C[C@@H](N(C)C)[C@@H]1[N+](=O)[O-] C14H21FN2O5S
H 0.092 -3.007 2.557
C 2.147 -4.218 0.793
C 0.125 -2.693 0.401
N 0.273 3.134 -0.433
C -1.255 0.100 0.819
O 1.695 -1.167 1.799
C 0.816 -4.085 0.221
H 0.291 5.184 -0.059
H -2.462 2.911 -0.797
O 2.071 -1.327 -0.662
H -1.319 4.498 -0.201
H 1.811 3.328 -1.898
C 0.226 0.777 -1.177
C -1.913 1.976 -0.728
H -1.836 -0.661 0.303
C -0.476 2.148 -1.234
C -0.301 -4.652 1.148
H -0.610 -2.550 -0.385
C -0.511 -3.235 1.680
O -1.041 -1.066 -1.941
H 2.219 2.303 -0.504
O -1.458 2.387 1.633
H -0.340 4.762 -1.663
H -3.014 1.296 0.983
H 1.257 0.844 -1.505
C -0.313 4.465 -0.606
H 0.715 0.910 0.842
H -1.189 -0.172 1.872
C 3.235 -4.358 1.289
F -1.809 -2.855 1.921
C 1.683 3.196 -0.815
C 0.148 0.201 0.228
H 4.200 -4.454 1.719
S 1.179 -1.261 0.464
H -2.423 1.269 -1.387
N -0.394 -0.076 -2.255
H -0.632 2.725 1.252
H -0.484 2.460 -2.287
O -0.208 0.297 -3.398
H 0.809 -4.439 -0.806
H 2.141 4.042 -0.309
H -1.164 -4.963 0.563
H -0.012 -5.423 1.854
C -1.971 1.448 0.706

Harmonic vibrations (cm^-1): 27, 31, 42, 66, 74, 82, 86, 106, 113, 135, 157, 161, 174, 199, 210, 225, 231, 247, 264, 277, 302, 331, 342, 375, 394, 405, 422, 428, 435, 443, 478, 496, 527, 539, 575, 590, 621, 652, 660, 689, 700, 706, 737, 768, 784, 799, 818, 852, 893, 897, 917, 928, 938, 955, 973, 1009, 1016, 1030, 1044, 1064, 1078, 1088, 1098, 1121, 1122, 1130, 1142, 1147, 1164, 1181, 1196, 1206, 1224, 1227, 1252, 1259, 1264, 1268, 1277, 1297, 1314, 1335, 1346, 1346, 1355, 1362, 1372, 1379, 1390, 1393, 1406, 1411, 1422, 1446, 1471, 1480, 1481, 1491, 1498, 1502, 1515, 1517, 1533, 1610, 2181, 2973, 2978, 2979, 3033, 3051, 3072, 3083, 3090, 3099, 3108, 3115, 3119, 3120, 3138, 3138, 3149, 3157, 3159, 3167, 3464, 3620
Zero-point energy: 223.8 kcal/mol
Entropy at 298.15 K (vibrations below 60 cm^-1 counted as 60): 656.3 J/(mol K)
Rotational constants (GHz): 0.442, 0.169, 0.161

C#C[C@H]1C[C@H](F)[C@@H]1S(=O)(=O)[C@@H]1C[C@@H](O)C[C@@H](N(C)C)[C@H]1[N+](=O)[O-], C14H21FN2O5S

44
C#C[C@H]1C[C@H](F)[C@@H]1S(=O)(=O)[C@@H]1C[C@@H](O)C[C@@H](N(C)C)[C@H]1[N+](=O)[O-] C14H21FN2O5S
H 3.892 1.957 1.676
H 2.758 -0.143 2.145
H 1.441 2.767 0.208
H 1.477 2.013 1.804
C 0.722 -3.394 0.400
H 2.819 0.928 -0.700
H -0.540 -1.022 0.341
C -2.526 1.145 -2.777
N -0.181 -0.529 2.293
H 2.175 -3.831 2.556
C 1.475 1.813 0.730
H 3.696 -0.819 0.807
H -5.265 -1.171 -3.763
C 2.752 1.064 0.382
C 0.198 1.023 0.429
C 0.234 -0.454 0.851
F -2.396 2.767 0.158
O -1.154 -1.218 2.558
O 0.007 2.479 -1.755
C -2.896 1.942 -0.821
C -3.587 0.236 -3.175
C 1.601 -1.143 0.600
H -0.645 1.523 0.911
O 0.476 0.100 3.110
H -0.287 -3.292 0.823
H -4.004 2.852 -2.544
S -0.223 1.134 -1.320
C 2.777 -0.295 1.064
H -2.265 3.278 -2.395
H -3.827 1.515 -0.453
O 0.391 0.047 -2.032
H 0.910 -2.694 3.017
C -3.022 2.517 -2.228
O 3.887 1.840 0.722
H 1.646 -1.167 -0.492
H 0.677 -3.185 -0.668
H -2.144 -0.188 -0.975
H 1.032 -4.430 0.532
C -1.977 0.821 -1.347
C -4.484 -0.510 -3.479
C 1.840 -2.800 2.445
N 1.702 -2.525 1.024
H 2.595 -2.156 2.885
H -1.760 1.206 -3.548

Harmonic vibrations (cm^-1): 20, 37, 48, 55, 66, 79, 90, 110, 119, 125, 141, 168, 184, 195, 213, 228, 240, 246, 255, 261, 265, 278, 300, 328, 336, 358, 361, 395, 422, 442, 459, 471, 492, 516, 538, 555, 574, 605, 655, 660, 667, 685, 700, 772, 783, 804, 837, 844, 876, 910, 917, 942, 956, 962, 970, 985, 1033, 1056, 1070, 1075, 1078, 1097, 1118, 1129, 1140, 1157, 1160, 1162, 1171, 1179, 1191, 1196, 1207, 1211, 1246, 1270, 1273, 1278, 1281, 1304, 1314, 1318, 1337, 1352, 1356, 1362, 1375, 1377, 1394, 1396, 1408, 1413, 1430, 1440, 1451, 1476, 1483, 1486, 1491, 1502, 1503, 1524, 1540, 1606, 2177, 2962, 2995, 3045, 3052, 3056, 3067, 3068, 3075, 3082, 3097, 3102, 3106, 3113, 3115, 3117, 3125, 3126, 3141, 3179, 3461, 3816
Zero-point energy: 223.0 kcal/mol
Entropy at 298.15 K (vibrations below 60 cm^-1 counted as 60): 669.1 J/(mol K)
Rotational constants (GHz): 0.372, 0.176, 0.156

CC(=O)[C@H]1C[C@H](C#N)CCC1=O, C9H11NO2

23
CC(=O)[C@H]1C[C@H](C#N)CCC1=O C9H11NO2
H 1.647 1.011 2.195
C -0.505 1.995 -2.459
H 0.044 2.714 -1.854
C -0.235 -1.690 1.060
C 0.837 0.901 0.236
O 1.656 1.659 -0.229
C -0.230 0.217 -0.615
C -0.145 -1.300 -0.419
C -0.092 0.601 -2.083
H -0.311 2.164 -3.513
H -0.120 0.898 2.130
H 1.828 -1.372 1.506
H -1.199 0.574 -0.247
H -0.930 -1.785 -0.995
O 0.315 -0.202 -2.891
H -1.569 2.126 -2.254
H 0.806 -1.655 -0.816
N -2.585 -1.013 2.013
C 0.869 -0.997 1.868
H -0.126 -2.771 1.150
H 0.789 -1.258 2.922
C 0.812 0.522 1.698
C -1.555 -1.339 1.600

Harmonic vibrations (cm^-1): 45, 74, 79, 106, 133, 180, 184, 245, 302, 311, 387, 422, 431, 478, 561, 588, 619, 642, 708, 755, 823, 832, 896, 942, 950, 980, 1002, 1043, 1062, 1106, 1123, 1145, 1160, 1196, 1227, 1260, 1302, 1315, 1342, 1346, 1374, 1381, 1392, 1401, 1473, 1479, 1490, 1491, 1505, 1770, 1780, 2287, 3018, 3039, 3047, 3054, 3068, 3078, 3110, 3122, 3125, 3129, 3168
Zero-point energy: 117.3 kcal/mol
Entropy at 298.15 K (vibrations below 60 cm^-1 counted as 60): 448.3 J/(mol K)
Rotational constants (GHz): 1.454, 0.709, 0.607

CSc1ccnc(O)n1, C5H6N2OS

15
CSc1ccnc(O)n1 C5H6N2OS
C 1.287 0.019 -1.951
N 1.641 -1.086 -1.279
O 1.333 -2.356 0.580
H -2.666 1.436 2.376
H 0.064 1.790 -2.041
C 0.340 0.905 -1.488
C 1.011 -1.266 -0.127
H 1.789 0.184 -2.895
H -2.262 -0.169 1.710
H 2.006 -2.817 0.067
C -1.889 0.829 1.917
H -1.024 0.768 2.569
S -1.464 1.668 0.386
N 0.082 -0.495 0.433
C -0.250 0.591 -0.256

Harmonic vibrations (cm^-1): 80, 148, 173, 179, 206, 330, 414, 451, 503, 556, 600, 672, 714, 749, 805, 825, 954, 984, 992, 1002, 1009, 1110, 1189, 1240, 1258, 1358, 1373, 1465, 1469, 1476, 1489, 1593, 1636, 3065, 3164, 3172, 3187, 3223, 3802
Zero-point energy: 69.5 kcal/mol
Entropy at 298.15 K (vibrations below 60 cm^-1 counted as 60): 377.5 J/(mol K)
Rotational constants (GHz): 2.695, 1.054, 0.761